## Isomers (calculated, gas phase, 298.15 K, ±0.4 kcal/mol)

### C11H18FN2O2PSSi

| isomer | ΔH relative to the lowest isomer listed (kcal/mol) |
| --- | --- |
| CC(=O)c1nnsc1[P@](C)C/C(O)=C(\F)[Si](C)(C)C | 1.0 |
| CC(=O)c1nnsc1[P@](C)C/C(O)=C(/F)[Si](C)(C)C | 0.0 |

### C7H8O2S2

| isomer | ΔH relative to the lowest isomer listed (kcal/mol) |
| --- | --- |
| CSc1ccc(CC(=O)O)s1 | 0.0 |
| COC(=O)c1ccc(SC)s1 | 8.0 |
| CSc1ccc(OC(C)=O)s1 | 13.3 |
| CSc1cscc1OC(C)=O | 9.1 |
| CS(=O)(=O)c1ccccc1S | 14.1 |
| C=Cc1cscc1S(C)(=O)=O | 31.1 |
| CS(=O)(=O)c1ccc(S)cc1 | 14.1 |
| COC(=O)c1cscc1SC | 9.4 |
| CC(=O)c1ccc([S@](C)=O)s1 | 29.0 |
| CS(=O)(=O)c1cccc(S)c1 | 14.5 |